Computed bond lengths and angles (isolated molecules, atoms numbered as in the SMILES, hydrogens last)

**NS(=O)(=O)[C@@]12CSC[C@@H]1CCCC[C@@H]2Nc1ccccc1**

{"bond": "N1-S2", "length_angstrom": 1.649}
{"bond": "S2=O3", "length_angstrom": 1.430}
{"bond": "S2=O4", "length_angstrom": 1.431}
{"bond": "S2-C5", "length_angstrom": 1.815}
{"bond": "C5-C6", "length_angstrom": 1.556}
{"bond": "C6-S7", "length_angstrom": 1.804}
{"bond": "S7-C8", "length_angstrom": 1.805}
{"bond": "C8-C9", "length_angstrom": 1.535}
{"bond": "C9-C10", "length_angstrom": 1.533}
{"bond": "C10-C11", "length_angstrom": 1.525}
{"bond": "C11-C12", "length_angstrom": 1.519}
{"bond": "C12-C13", "length_angstrom": 1.520}
{"bond": "C13-C14", "length_angstrom": 1.538}
{"bond": "C14-N15", "length_angstrom": 1.453}
{"bond": "N15-C16", "length_angstrom": 1.388}
{"bond": "C16:C17", "length_angstrom": 1.399}
{"bond": "C17:C18", "length_angstrom": 1.391}
{"bond": "C18:C19", "length_angstrom": 1.388}
{"bond": "C19:C20", "length_angstrom": 1.393}
{"bond": "C20:C21", "length_angstrom": 1.385}
{"bond": "C9-C5", "length_angstrom": 1.573}
{"bond": "C21:C16", "length_angstrom": 1.402}
{"bond": "C14-C5", "length_angstrom": 1.557}

{"angle": "N1-S2-O3", "value_degrees": 107.4}
{"angle": "N1-S2-O4", "value_degrees": 107.6}
{"angle": "N1-S2-C5", "value_degrees": 103.4}
{"angle": "O3-S2-O4", "value_degrees": 120.1}
{"angle": "O3-S2-C5", "value_degrees": 109.9}
{"angle": "O4-S2-C5", "value_degrees": 107.1}
{"angle": "S2-C5-C6", "value_degrees": 105.7}
{"angle": "S2-C5-C9", "value_degrees": 104.2}
{"angle": "S2-C5-C14", "value_degrees": 109.6}
{"angle": "C6-C5-C9", "value_degrees": 108.5}
{"angle": "C6-C5-C14", "value_degrees": 108.9}
{"angle": "C9-C5-C14", "value_degrees": 119.1}
{"angle": "C5-C6-S7", "value_degrees": 106.7}
{"angle": "C6-S7-C8", "value_degrees": 87.9}

**NS(=O)(=O)[C@@]12CSC[C@H]1CCCC[C@@H]2Nc1ccccc1**

{"bond": "N1-S2", "length_angstrom": 1.634}
{"bond": "S2=O3", "length_angstrom": 1.427}
{"bond": "S2=O4", "length_angstrom": 1.431}
{"bond": "S2-C5", "length_angstrom": 1.835}
{"bond": "C5-C6", "length_angstrom": 1.532}
{"bond": "C6-S7", "length_angstrom": 1.821}
{"bond": "S7-C8", "length_angstrom": 1.820}
{"bond": "C8-C9", "length_angstrom": 1.524}
{"bond": "C9-C10", "length_angstrom": 1.522}
{"bond": "C10-C11", "length_angstrom": 1.534}
{"bond": "C11-C12", "length_angstrom": 1.533}
{"bond": "C12-C13", "length_angstrom": 1.554}
{"bond": "C13-C14", "length_angstrom": 1.530}
{"bond": "C14-N15", "length_angstrom": 1.470}
{"bond": "N15-C16", "length_angstrom": 1.415}
{"bond": "C16:C17", "length_angstrom": 1.395}
{"bond": "C17:C18", "length_angstrom": 1.390}
{"bond": "C18:C19", "length_angstrom": 1.389}
{"bond": "C19:C20", "length_angstrom": 1.391}
{"bond": "C20:C21", "length_angstrom": 1.389}
{"bond": "C9-C5", "length_angstrom": 1.545}
{"bond": "C21:C16", "length_angstrom": 1.398}
{"bond": "C14-C5", "length_angstrom": 1.551}

{"angle": "N1-S2-O3", "value_degrees": 106.1}
{"angle": "N1-S2-O4", "value_degrees": 107.0}
{"angle": "N1-S2-C5", "value_degrees": 106.7}
{"angle": "O3-S2-O4", "value_degrees": 120.0}
{"angle": "O3-S2-C5", "value_degrees": 110.3}
{"angle": "O4-S2-C5", "value_degrees": 106.1}
{"angle": "S2-C5-C6", "value_degrees": 111.3}
{"angle": "S2-C5-C9", "value_degrees": 111.2}
{"angle": "S2-C5-C14", "value_degrees": 106.4}
{"angle": "C6-C5-C9", "value_degrees": 103.4}
{"angle": "C6-C5-C14", "value_degrees": 112.2}
{"angle": "C9-C5-C14", "value_degrees": 112.5}
{"angle": "C5-C6-S7", "value_degrees": 108.6}
{"angle": "C6-S7-C8", "value_degrees": 93.9}

**NS(=O)(=O)[C@@]12CSC[C@H]1CCCC[C@H]2Nc1ccccc1**

{"bond": "N1-S2", "length_angstrom": 1.640}
{"bond": "S2=O3", "length_angstrom": 1.435}
{"bond": "S2=O4", "length_angstrom": 1.430}
{"bond": "S2-C5", "length_angstrom": 1.815}
{"bond": "C5-C6", "length_angstrom": 1.539}
{"bond": "C6-S7", "length_angstrom": 1.813}
{"bond": "S7-C8", "length_angstrom": 1.817}
{"bond": "C8-C9", "length_angstrom": 1.537}
{"bond": "C9-C10", "length_angstrom": 1.532}
{"bond": "C10-C11", "length_angstrom": 1.539}
{"bond": "C11-C12", "length_angstrom": 1.526}
{"bond": "C12-C13", "length_angstrom": 1.528}
{"bond": "C13-C14", "length_angstrom": 1.530}
{"bond": "C14-N15", "length_angstrom": 1.450}
{"bond": "N15-C16", "length_angstrom": 1.389}
{"bond": "C16:C17", "length_angstrom": 1.399}
{"bond": "C17:C18", "length_angstrom": 1.392}
{"bond": "C18:C19", "length_angstrom": 1.388}
{"bond": "C19:C20", "length_angstrom": 1.393}
{"bond": "C20:C21", "length_angstrom": 1.385}
{"bond": "C9-C5", "length_angstrom": 1.548}
{"bond": "C21:C16", "length_angstrom": 1.403}
{"bond": "C14-C5", "length_angstrom": 1.557}

{"angle": "N1-S2-O3", "value_degrees": 111.5}
{"angle": "N1-S2-O4", "value_degrees": 104.8}
{"angle": "N1-S2-C5", "value_degrees": 103.4}
{"angle": "O3-S2-O4", "value_degrees": 118.6}
{"angle": "O3-S2-C5", "value_degrees": 106.6}
{"angle": "O4-S2-C5", "value_degrees": 111.0}
{"angle": "S2-C5-C6", "value_degrees": 109.1}
{"angle": "S2-C5-C9", "value_degrees": 114.0}
{"angle": "S2-C5-C14", "value_degrees": 109.9}
{"angle": "C6-C5-C9", "value_degrees": 105.7}
{"angle": "C6-C5-C14", "value_degrees": 107.0}
{"angle": "C9-C5-C14", "value_degrees": 110.8}
{"angle": "C5-C6-S7", "value_degrees": 108.8}
{"angle": "C6-S7-C8", "value_degrees": 93.9}

**NS(=O)(=O)[C@@]12OC[C@@H]1CNCS2**

{"bond": "N1-S2", "length_angstrom": 1.626}
{"bond": "S2=O3", "length_angstrom": 1.425}
{"bond": "S2=O4", "length_angstrom": 1.427}
{"bond": "S2-C5", "length_angstrom": 1.803}
{"bond": "C5-O6", "length_angstrom": 1.422}
{"bond": "O6-C7", "length_angstrom": 1.457}
{"bond": "C7-C8", "length_angstrom": 1.533}
{"bond": "C8-C9", "length_angstrom": 1.522}
{"bond": "C9-N10", "length_angstrom": 1.454}
{"bond": "N10-C11", "length_angstrom": 1.431}
{"bond": "C11-S12", "length_angstrom": 1.839}
{"bond": "C8-C5", "length_angstrom": 1.540}
{"bond": "S12-C5", "length_angstrom": 1.812}

{"angle": "N1-S2-O3", "value_degrees": 107.1}
{"angle": "N1-S2-O4", "value_degrees": 108.0}
{"angle": "N1-S2-C5", "value_degrees": 106.2}
{"angle": "O3-S2-O4", "value_degrees": 121.5}
{"angle": "O3-S2-C5", "value_degrees": 107.8}
{"angle": "O4-S2-C5", "value_degrees": 105.4}
{"angle": "S2-C5-O6", "value_degrees": 112.0}
{"angle": "S2-C5-C8", "value_degrees": 113.7}
{"angle": "S2-C5-S12", "value_degrees": 111.2}
{"angle": "O6-C5-C8", "value_degrees": 91.5}
{"angle": "O6-C5-S12", "value_degrees": 110.1}
{"angle": "C8-C5-S12", "value_degrees": 116.8}
{"angle": "C5-O6-C7", "value_degrees": 90.1}
{"angle": "O6-C7-C8", "value_degrees": 90.5}

**NS(=O)(=O)[C@@]12OC[C@H]1CNCS2**

{"bond": "N1-S2", "length_angstrom": 1.629}
{"bond": "S2=O3", "length_angstrom": 1.428}
{"bond": "S2=O4", "length_angstrom": 1.427}
{"bond": "S2-C5", "length_angstrom": 1.844}
{"bond": "C5-O6", "length_angstrom": 1.429}
{"bond": "O6-C7", "length_angstrom": 1.482}
{"bond": "C7-C8", "length_angstrom": 1.536}
{"bond": "C8-C9", "length_angstrom": 1.513}
{"bond": "C9-N10", "length_angstrom": 1.472}
{"bond": "N10-C11", "length_angstrom": 1.432}
{"bond": "C11-S12", "length_angstrom": 1.904}
{"bond": "C8-C5", "length_angstrom": 1.517}
{"bond": "S12-C5", "length_angstrom": 1.796}

{"angle": "N1-S2-O3", "value_degrees": 107.4}
{"angle": "N1-S2-O4", "value_degrees": 107.2}
{"angle": "N1-S2-C5", "value_degrees": 102.2}
{"angle": "O3-S2-O4", "value_degrees": 120.2}
{"angle": "O3-S2-C5", "value_degrees": 107.6}
{"angle": "O4-S2-C5", "value_degrees": 110.8}
{"angle": "S2-C5-O6", "value_degrees": 103.8}
{"angle": "S2-C5-C8", "value_degrees": 117.3}
{"angle": "S2-C5-S12", "value_degrees": 110.3}
{"angle": "O6-C5-C8", "value_degrees": 90.7}
{"angle": "O6-C5-S12", "value_degrees": 122.1}
{"angle": "C8-C5-S12", "value_degrees": 111.8}
{"angle": "C5-O6-C7", "value_degrees": 89.6}
{"angle": "O6-C7-C8", "value_degrees": 88.0}

**NS(=O)(=O)[C@@H]1[C@@H]2CCN[C@@H]2C[C@@H]1B(O)O**

{"bond": "N1-S2", "length_angstrom": 1.649}
{"bond": "S2=O3", "length_angstrom": 1.427}
{"bond": "S2=O4", "length_angstrom": 1.434}
{"bond": "S2-C5", "length_angstrom": 1.775}
{"bond": "C5-C6", "length_angstrom": 1.539}
{"bond": "C6-C7", "length_angstrom": 1.540}
{"bond": "C7-C8", "length_angstrom": 1.521}
{"bond": "C8-N9", "length_angstrom": 1.466}
{"bond": "N9-C10", "length_angstrom": 1.473}
{"bond": "C10-C11", "length_angstrom": 1.531}
{"bond": "C11-C12", "length_angstrom": 1.540}
{"bond": "C12-B13", "length_angstrom": 1.610}
{"bond": "B13-O14", "length_angstrom": 1.350}
{"bond": "B13-O15", "length_angstrom": 1.363}
{"bond": "C12-C5", "length_angstrom": 1.543}
{"bond": "C10-C6", "length_angstrom": 1.560}

{"angle": "N1-S2-O3", "value_degrees": 106.9}
{"angle": "N1-S2-O4", "value_degrees": 108.4}
{"angle": "N1-S2-C5", "value_degrees": 102.4}
{"angle": "O3-S2-O4", "value_degrees": 120.5}
{"angle": "O3-S2-C5", "value_degrees": 111.3}
{"angle": "O4-S2-C5", "value_degrees": 105.8}
{"angle": "S2-C5-C6", "value_degrees": 118.5}
{"angle": "S2-C5-C12", "value_degrees": 113.4}
{"angle": "C6-C5-C12", "value_degrees": 106.4}
{"angle": "C5-C6-C7", "value_degrees": 118.7}
{"angle": "C5-C6-C10", "value_degrees": 103.2}
{"angle": "C7-C6-C10", "value_degrees": 104.5}
{"angle": "C6-C7-C8", "value_degrees": 103.0}
{"angle": "C7-C8-N9", "value_degrees": 101.3}